Computed enthalpies of homolysis (isolated molecules, 298.15 K, from a machine-learned potential, ±2 kJ/mol):

**CC(=O)Nc1cnccc1Cl**

| bond | radicals formed | enthalpy of homolysis (kJ/mol) |
| --- | --- | --- |
| C-H | CC(=O)Nc1cnc[c]c1Cl + [H] | 478.4 |
| C-N | CC([NH])=O + Clc1[c]cncc1 | 466.5 |
| C-H | CC(=O)Nc1[c]nccc1Cl + [H] | 452.3 |
| C-H | CC(=O)Nc1cn[c]cc1Cl + [H] | 452.1 |
| N-H | CC(=O)[N]c1cnccc1Cl + [H] | 413.2 |
| C-H | [CH2]C(=O)Nc1cnccc1Cl + [H] | 410.0 |
| C-Cl | CC(=O)Nc1[c]ccnc1 + [Cl] | 404.7 |
| C-C | [CH3] + O=[C]Nc1cnccc1Cl | 372.4 |
| C-N | C[C]=O + [NH]c1cnccc1Cl | 346.0 |

**CC(=O)Nc1cnccc1N(C)C**

| bond | radicals formed | enthalpy of homolysis (kJ/mol) |
| --- | --- | --- |
| C-H | CC(=O)Nc1cnc[c]c1N(C)C + [H] | 470.9 |
| C-H | CC(=O)Nc1[c]nccc1N(C)C + [H] | 450.7 |
| C-H | CC(=O)Nc1cn[c]cc1N(C)C + [H] | 449.1 |
| C-N | CC([NH])=O + CN(C)c1[c]cncc1 | 446.3 |
| C-H | [CH2]C(=O)Nc1cnccc1N(C)C + [H] | 409.5 |
| C-N | CC(=O)Nc1[c]ccnc1 + C[N]C | 400.6 |
| N-H | CC(=O)[N]c1cnccc1N(C)C + [H] | 392.8 |
| C-H | [CH2]N(C)c1ccncc1NC(C)=O + [H] | 391.2 |
| C-C | [CH3] + CN(C)c1ccncc1N[C]=O | 369.4 |
| C-N | C[C]=O + CN(C)c1ccncc1[NH] | 342.4 |
| C-N | C[N]c1ccncc1NC(C)=O + [CH3] | 279.8 |

**CC(=O)Nc1cnccc1S**

| bond | radicals formed | enthalpy of homolysis (kJ/mol) |
| --- | --- | --- |
| C-H | CC(=O)Nc1cnc[c]c1S + [H] | 473.0 |
| C-N | CC([NH])=O + Sc1[c]cncc1 | 456.5 |
| C-H | CC(=O)Nc1cn[c]cc1S + [H] | 451.9 |
| C-H | CC(=O)Nc1[c]nccc1S + [H] | 445.8 |
| C-H | [CH2]C(=O)Nc1cnccc1S + [H] | 410.9 |
| N-H | CC(=O)[N]c1cnccc1S + [H] | 396.1 |
| C-C | [CH3] + O=[C]Nc1cnccc1S | 372.4 |
| C-S | CC(=O)Nc1[c]ccnc1 + [SH] | 366.6 |
| S-H | CC(=O)Nc1cnccc1[S] + [H] | 328.9 |
| C-N | C[C]=O + [NH]c1cnccc1S | 326.1 |

**CC(=O)Oc1ccncc1Br**

| bond | radicals formed | enthalpy of homolysis (kJ/mol) |
| --- | --- | --- |
| C-H | CC(=O)Oc1[c]cncc1Br + [H] | 480.9 |
| C-H | CC(=O)Oc1ccn[c]c1Br + [H] | 454.5 |
| C-H | CC(=O)Oc1c[c]ncc1Br + [H] | 453.7 |
| C-O | CC([O])=O + Brc1[c]ccnc1 | 419.1 |
| C-H | [CH2]C(=O)Oc1ccncc1Br + [H] | 413.5 |
| C-C | [CH3] + O=[C]Oc1ccncc1Br | 399.1 |
| C-Br | CC(=O)Oc1[c]cncc1 + [Br] | 341.5 |
| C-O | C[C]=O + [O]c1ccncc1Br | 336.1 |

**CC(=O)Oc1ccncc1C**

| bond | radicals formed | enthalpy of homolysis (kJ/mol) |
| --- | --- | --- |
| C-H | CC(=O)Oc1[c]cncc1C + [H] | 475.8 |
| C-H | CC(=O)Oc1c[c]ncc1C + [H] | 451.5 |
| C-H | CC(=O)Oc1ccn[c]c1C + [H] | 449.3 |
| C-C | CC(=O)Oc1[c]cncc1 + [CH3] | 439.7 |
| C-O | CC([O])=O + Cc1[c]ccnc1 | 417.4 |
| C-H | [CH2]C(=O)Oc1ccncc1C + [H] | 410.2 |
| C-C | [CH3] + Cc1cnccc1O[C]=O | 394.0 |
| C-H | [CH2]c1cnccc1OC(C)=O + [H] | 378.6 |
| C-O | C[C]=O + Cc1cnccc1[O] | 331.2 |

**CC(=O)Oc1ccncc1C(=O)O**

| bond | radicals formed | enthalpy of homolysis (kJ/mol) |
| --- | --- | --- |
| C-H | CC(=O)Oc1[c]cncc1C(=O)O + [H] | 484.0 |
| O-H | CC(=O)Oc1ccncc1C([O])=O + [H] | 462.1 |
| C-O | CC(=O)Oc1ccncc1[C]=O + [OH] | 456.1 |
| C-H | CC(=O)Oc1ccn[c]c1C(=O)O + [H] | 453.2 |
| C-H | CC(=O)Oc1c[c]ncc1C(=O)O + [H] | 451.8 |
| C-C | CC(=O)Oc1[c]cncc1 + O=[C]O | 443.7 |
| C-O | CC([O])=O + O=C(O)c1[c]ccnc1 | 418.1 |
| C-H | [CH2]C(=O)Oc1ccncc1C(=O)O + [H] | 415.4 |
| C-C | [CH3] + O=[C]Oc1ccncc1C(=O)O | 404.3 |
| C-O | C[C]=O + [O]c1ccncc1C(=O)O | 340.6 |

**CC(=O)Oc1ccncc1C(C)C**

| bond | radicals formed | enthalpy of homolysis (kJ/mol) |
| --- | --- | --- |
| C-H | CC(=O)Oc1[c]cncc1C(C)C + [H] | 478.3 |
| C-H | CC(=O)Oc1c[c]ncc1C(C)C + [H] | 451.7 |
| C-H | CC(=O)Oc1ccn[c]c1C(C)C + [H] | 444.7 |
| C-C | CC(=O)Oc1[c]cncc1 + C[CH]C | 428.5 |
| C-H | [CH2]C(C)c1cnccc1OC(C)=O + [H] | 426.6 |
| C-O | CC([O])=O + CC(C)c1[c]ccnc1 | 414.5 |
| C-H | [CH2]C(=O)Oc1ccncc1C(C)C + [H] | 412.4 |
| C-C | [CH3] + CC(C)c1cnccc1O[C]=O | 393.2 |
| C-H | C[C](C)c1cnccc1OC(C)=O + [H] | 373.1 |
| C-O | C[C]=O + CC(C)c1cnccc1[O] | 332.9 |
| C-C | C[CH]c1cnccc1OC(C)=O + [CH3] | 324.1 |

**CC(=O)Oc1ccncc1C(F)(F)F**

| bond | radicals formed | enthalpy of homolysis (kJ/mol) |
| --- | --- | --- |
| C-F | CC(=O)Oc1ccncc1[C](F)F + [F] | 499.7 |
| C-H | CC(=O)Oc1[c]cncc1C(F)(F)F + [H] | 478.1 |
| C-C | CC(=O)Oc1[c]cncc1 + F[C](F)F | 456.5 |
| C-H | CC(=O)Oc1ccn[c]c1C(F)(F)F + [H] | 454.3 |
| C-H | CC(=O)Oc1c[c]ncc1C(F)(F)F + [H] | 452.5 |
| C-O | CC([O])=O + FC(F)(F)c1[c]ccnc1 | 417.4 |
| C-H | [CH2]C(=O)Oc1ccncc1C(F)(F)F + [H] | 413.0 |
| C-C | [CH3] + O=[C]Oc1ccncc1C(F)(F)F | 398.9 |
| C-O | C[C]=O + [O]c1ccncc1C(F)(F)F | 347.9 |